Geometry, computed (isolated molecules, Å, at the energy minimum):

COC[C@H]1C(=O)NC(=O)[C@H]1c1ccc(F)cc1, C12H12FNO3

29
COC[C@H]1C(=O)NC(=O)[C@H]1c1ccc(F)cc1 C12H12FNO3
C 0.7197 0.6295 1.3975
O -1.6958 0.6784 -0.4803
H -2.2047 -0.9985 -1.5729
C -0.4080 0.5651 -2.8971
H -2.4564 0.0486 1.3379
H 2.1059 -2.8350 2.4191
F 1.2809 -1.3506 4.3632
H -2.9385 1.6647 0.7705
N 0.3238 1.6898 -2.5720
C -1.3824 -0.6065 -0.9656
O 1.6912 2.4632 -0.8957
C -2.7435 0.6413 0.4644
C 1.0898 0.0854 -1.0600
H 2.0482 -2.1630 0.0257
C 1.7176 -1.8739 2.1177
H -3.6505 0.2165 0.0264
H 0.4139 0.9246 3.5155
C -0.1349 -0.4755 -1.8204
C 1.1738 -0.2397 0.4063
H 1.9869 -0.3115 -1.5453
H 0.3424 1.6031 1.1262
H 0.2150 2.5663 -3.0560
C 1.2489 -0.9889 3.0702
C 1.0952 1.5637 -1.4283
C 1.6786 -1.4840 0.7840
O -1.1475 0.4587 -3.8418
C 0.7560 0.2593 2.7369
H 0.0691 -1.4355 -2.2915
H -1.1947 -1.2955 -0.1346

Rotational constants (GHz): 0.888, 0.305, 0.282

COC[C@H]1C(=O)NC(=O)[C@@H]1c1ccc(F)cc1, C12H12FNO3

29
COC[C@H]1C(=O)NC(=O)[C@@H]1c1ccc(F)cc1 C12H12FNO3
O -1.9554 1.5669 0.9841
H -3.3125 1.8805 2.5150
H -2.2820 -0.1867 2.0239
C -0.2127 0.1234 -0.7794
C -0.8110 -0.2216 -2.1381
O -3.4901 -1.2134 -0.1578
H 3.4278 -2.7821 -1.2595
H -2.7318 -0.9120 -2.6591
C 3.8693 -0.9773 -0.2055
H 1.7399 1.5487 0.4204
C 3.4288 0.2403 0.2756
F 5.1499 -1.3286 -0.0079
H 1.0601 -2.1420 -1.6391
H -0.3164 1.2074 -0.6906
H -0.6147 0.4341 2.0731
H -0.7640 -1.4845 0.5696
C -2.4512 2.3585 2.0420
H -1.6803 2.5295 2.7989
C 2.1009 0.5942 0.0599
C -1.5023 0.3133 1.4404
C 1.2307 -0.2560 -0.6181
N -2.0912 -0.7019 -1.9109
C -2.4207 -0.8542 -0.5774
C -1.1730 -0.5292 0.2301
H -2.7546 3.3104 1.6176
C 3.0376 -1.8458 -0.8901
H 4.1132 0.8920 0.7976
C 1.7144 -1.4760 -1.0917
O -0.3088 -0.0881 -3.2230

Rotational constants (GHz): 0.776, 0.278, 0.233

COC[C@H]1C(=O)NC(=O)[C@H]1c1ccccc1, C12H13NO3

29
COC[C@H]1C(=O)NC(=O)[C@H]1c1ccccc1 C12H13NO3
O -1.1997 -0.1374 -1.4613
C 2.2444 2.5389 0.8288
C -1.3347 -1.1509 0.6661
C 0.1983 -1.2453 0.8525
C 0.6222 -2.3019 -0.1599
H -0.5008 -3.7986 -1.1232
H -0.9470 0.7943 -3.2363
H 2.7442 3.4970 0.8303
C 0.9583 0.0533 0.8187
C 1.0112 0.8236 1.9808
H -1.4567 0.9606 0.2693
H -0.9195 1.8790 -1.8262
C -1.6996 -2.4366 -0.0625
H 0.3833 -1.7173 1.8224
C -1.3979 1.0012 -2.2705
H -2.4637 1.2044 -2.4057
C -1.7831 0.0203 -0.1886
H 2.6808 2.1314 -1.2327
H 1.6773 2.6440 2.8980
H 1.5497 -0.0552 -1.2407
H -2.8754 0.0231 -0.2658
C 1.6458 2.0605 1.9886
O 1.7303 -2.5539 -0.5556
C 2.2063 1.7715 -0.3306
O -2.8043 -2.8769 -0.2539
C 1.5673 0.5366 -0.3383
H -1.8677 -1.1141 1.6148
H 0.5526 0.4507 2.8885
N -0.5217 -3.0024 -0.5069

Rotational constants (GHz): 0.892, 0.415, 0.371

COC[C@H]1C(=O)NC(=O)[C@H]1c1cccs1, C10H11NO3S

26
COC[C@H]1C(=O)NC(=O)[C@H]1c1cccs1 C10H11NO3S
C -0.9470 -1.4508 0.1527
C 1.4275 -0.4327 0.2997
H -1.5887 2.7971 -0.6710
C 0.5022 -1.3848 -0.3825
C -1.6307 2.1242 0.1801
C 0.3212 -1.1468 -1.8792
C 1.7746 0.8433 -0.0443
S 2.1638 -0.8898 1.7884
N -0.9685 -1.5513 -2.1830
C 2.6388 1.4535 0.9067
O 1.1290 -0.7514 -2.6768
H -2.6196 2.1879 0.6418
H 3.5591 0.8302 2.8071
H -1.0863 -2.2373 0.8922
H 3.0330 2.4532 0.8100
H -1.3236 -1.5548 -3.1253
C 2.9296 0.6312 1.9568
O -1.3808 0.8219 -0.3012
C -1.7777 -1.7628 -1.0839
H -0.8738 2.4168 0.9136
H 0.9251 -2.3926 -0.3209
H -0.7998 0.1639 1.5687
O -2.9343 -2.0956 -1.1196
C -1.4383 -0.1360 0.7305
H -2.4661 -0.2529 1.0897
H 1.4316 1.3163 -0.9505

Rotational constants (GHz): 0.876, 0.421, 0.386

COC[C@H]1C(=O)NC(=O)[C@@H]1c1cccs1, C10H11NO3S

26
COC[C@H]1C(=O)NC(=O)[C@@H]1c1cccs1 C10H11NO3S
H 3.6693 2.0458 -1.3837
C -0.5881 0.3554 -0.2478
H 4.1656 1.2810 0.1423
H -1.3028 2.9532 1.6736
H 2.4991 0.1329 1.3877
H 0.1520 -0.6160 1.5489
H -3.9544 -2.9708 -0.6938
O -2.5133 1.8754 -0.3753
C -1.3319 -0.9024 -0.5688
C -2.6500 -1.2083 -0.3794
C 1.8642 0.0983 0.4964
C -1.8854 -3.2239 -1.2370
N -0.9263 2.1137 1.2635
C 0.4168 0.2321 0.9134
C -1.4983 1.5099 0.1579
C 0.2085 1.4888 1.7443
C -2.9667 -2.5429 -0.7624
S -0.4776 -2.2475 -1.2269
H -3.3702 -0.4968 -0.0071
H 3.7887 0.2752 -1.2767
H -1.8377 -4.2376 -1.5960
H 2.0284 -0.8589 -0.0131
H -0.0489 0.7112 -1.1301
C 3.5215 1.1876 -0.7358
O 0.8768 1.8704 2.6695
O 2.1606 1.1741 -0.3633

Rotational constants (GHz): 0.786, 0.410, 0.312

COc1ccc([C@H]2C(=O)NC(=O)[C@@H]2C(F)F)cc1, C12H11F2NO3

29
COc1ccc([C@H]2C(=O)NC(=O)[C@@H]2C(F)F)cc1 C12H11F2NO3
C 1.4859 0.3826 2.2827
F -1.8948 -1.9829 -3.0368
C 1.0188 1.5009 1.5881
C -2.3798 1.0044 -1.0380
H -3.0355 2.1570 -2.6784
C -0.6361 -1.4690 -2.9864
C -1.4632 0.8579 -3.1763
C -1.3329 -0.1017 -0.9343
H 2.0757 -0.9967 4.5085
C -0.6650 -0.1150 -2.3211
H 1.3596 -1.7636 2.4683
O -1.3156 1.0716 -4.3523
C 2.8812 -0.4817 3.9825
H -1.8937 -1.0269 -0.7893
C 1.0173 -0.8834 1.9474
C 0.0874 -1.0187 0.9174
H 3.5884 -0.0847 4.7024
H 3.3902 -1.1844 3.3209
H 1.3868 2.4768 1.8695
N -2.3862 1.4594 -2.3510
H -0.2639 2.2304 0.0544
O 2.3904 0.6334 3.2632
H -0.2421 -1.4371 -3.9994
H -0.2661 -2.0072 0.6551
F 0.1112 -2.3268 -2.2469
C -0.3812 0.0832 0.2170
O -3.0946 1.4223 -0.1682
H 0.3612 0.2510 -2.2686
C 0.0966 1.3487 0.5696

Rotational constants (GHz): 0.778, 0.236, 0.205